**Enthalpies of isomers, calculated (isolated molecules, 298.15 K)**

**C5H8O2Si (±0.4 kcal/mol)**

isomer	relative enthalpy (kcal/mol)
COc1ccc([SiH3])o1	0.0
C#CCC[SiH2]C(=O)O	1.0

**C4H5F3O2 (±0.4 kcal/mol)**

isomer	relative enthalpy (kcal/mol)
CCC(=O)OC(F)(F)F	0.0
CC(=O)COC(F)(F)F	13.9
O/C=C(\O)CC(F)(F)F	20.6
O/C=C\OCC(F)(F)F	37.0

**C13H22FNO2 (±0.3 kcal/mol)**

isomer	relative enthalpy (kcal/mol)
ON[C@H]1CC[C@H](F)[C@H]2C[C@@]12[C@H](O)C1CCCC1	0.0
ON[C@H]1CC[C@@H](F)[C@H]2C[C@]12[C@@H](O)C1CCCC1	33.0
ON[C@H]1CC[C@H](F)[C@@H]2C[C@]21[C@@H](O)C1CCCC1	33.8

**C7H17N3O (±0.2 kcal/mol)**

isomer	relative enthalpy (kcal/mol)
CCO[C@H]1NCCC[C@@H]1NN	0.0
CCO[C@H]1NCCC[C@H]1NN	0.3

**C12H23BN4O5S (±0.3 kcal/mol)**

isomer	relative enthalpy (kcal/mol)
CN(C)[C@H]1CO[C@H](C(=O)N[C@@H]2CCNCS2)[C@]1(B(O)O)C(N)=O	0.0
CN(C)[C@H]1CO[C@H](C(=O)N[C@H]2CCNCS2)[C@@]1(B(O)O)C(N)=O	1.4
CN(C)[C@H]1CO[C@@H](C(=O)N[C@H]2CCNCS2)[C@]1(B(O)O)C(N)=O	2.0
CN(C)[C@H]1CO[C@H](C(=O)N[C@@H]2CCNCS2)[C@@]1(B(O)O)C(N)=O	7.2

**C7H4F2N4OS (±0.2 kcal/mol)**

isomer	relative enthalpy (kcal/mol)
FC(F)/C(=N/c1nnsn1)c1ccco1	0.0
FC(F)/C(=N\c1nnsn1)c1ccco1	2.6

**C10H19ClFN3O2S (±0.3 kcal/mol)**

isomer	relative enthalpy (kcal/mol)
CN(C)[C@H](NN)[C@H]1[C@@H](Cl)[C@@H]2C[C@H](F)[C@]12S(C)(=O)=O	0.0
CN(C)[C@H](NN)[C@H]1[C@H](Cl)[C@H]2C[C@H](F)[C@@]12S(C)(=O)=O	0.1
CN(C)[C@H](NN)[C@@H]1[C@H](Cl)[C@H]2C[C@@H](F)[C@@]12S(C)(=O)=O	1.3

**C3H5ClF3NO2S (±0.5 kcal/mol)**

isomer	relative enthalpy (kcal/mol)
O=S(=O)(CC(F)(F)F)NCCl	0.0
O=S(=O)(CCl)NCC(F)(F)F	1.6